**Computed tautomers (gas phase, 298.15 K, ±0.4 kcal/mol)**

{"tautomer_a": "CC(=O)NC1OC1CN", "tautomer_b": "C=C(O)NC1OC1CN", "delta_h_a_to_b_kcal_per_mol": 25.6, "delta_g_a_to_b_kcal_per_mol": 25.6}
{"tautomer_a": "CC(=O)NC1OC1CN", "tautomer_b": "CC(O)=NC1OC1CN", "delta_h_a_to_b_kcal_per_mol": 10.0, "delta_g_a_to_b_kcal_per_mol": 10.6}
{"tautomer_a": "CN(C)c1cocc1O", "tautomer_b": "CN(C)C1=COCC1=O", "delta_h_a_to_b_kcal_per_mol": -5.3, "delta_g_a_to_b_kcal_per_mol": -5.3}
{"tautomer_a": "N=CCC(F)F", "tautomer_b": "NC=CC(F)F", "delta_h_a_to_b_kcal_per_mol": 0.4, "delta_g_a_to_b_kcal_per_mol": 0.5}